Conformers (computed, gas phase, atoms numbered as in the SMILES, hydrogens last, ±0.1 kcal/mol)

**CN(C)C1C=CC=C1**

| conformer | shape | relative energy (kcal/mol) |
| --- | --- | --- |
| 1 | C1-N2-C4-C5 170° | 0.00 |
| 2 | C1-N2-C4-C5 61° | 1.69 |

**CO[C@@H]1CCC[C@@H]1S(N)(=O)=O**

| conformer | shape | relative energy (kcal/mol) |
| --- | --- | --- |
| 1 | C1-O2-C3-C4 -83°; C6-C7-S8-N9 -54°; C7-S8-N9-H23 -49°; hydrogen bond N9-H···O2 2.13 Å | 0.00 |
| 2 | C1-O2-C3-C4 -149°; C6-C7-S8-N9 -70°; C7-S8-N9-H23 -86° | 0.48 |
| 3 | C1-O2-C3-C4 -63°; C6-C7-S8-N9 179°; C7-S8-N9-H23 -76°; hydrogen bond N9-H···O2 2.07 Å | 0.60 |
| 4 | C1-O2-C3-C4 -65°; C6-C7-S8-N9 174°; C7-S8-N9-H23 -154°; hydrogen bond N9-H···O2 2.24 Å | 1.57 |

**CO[C@@H]1CCC[C@H]1S(N)(=O)=O**

| conformer | shape | relative energy (kcal/mol) |
| --- | --- | --- |
| 1 | C1-O2-C3-C4 -167°; C6-C7-S8-N9 -57°; C7-S8-N9-H23 -118° | 0.00 |
| 2 | C1-O2-C3-C4 -169°; C6-C7-S8-N9 65°; C7-S8-N9-H23 -116° | 0.28 |
| 3 | C1-O2-C3-C4 -79°; C6-C7-S8-N9 -177°; C7-S8-N9-H23 -125° | 0.80 |
| 4 | C1-O2-C3-C4 -81°; C6-C7-S8-N9 -59°; C7-S8-N9-H23 118° | 0.82 |
| 5 | C1-O2-C3-C4 -167°; C6-C7-S8-N9 57°; C7-S8-N9-H23 120° | 1.19 |

**COC(=O)[C@@H](C[SiH3])C(=O)O**

| conformer | shape | relative energy (kcal/mol) |
| --- | --- | --- |
| 1 | C1-O2-C3-O4 1°; O2-C3-C5-C6 84°; C3-C5-C6-Si7 -176°; C3-C5-C8-O9 161°; C5-C8-O10-H20 6°; hydrogen bond O10-H···O4 1.75 Å | 0.00 |
| 2 | C1-O2-C3-O4 3°; O2-C3-C5-C6 93°; C3-C5-C6-Si7 -59°; C3-C5-C8-O9 154°; C5-C8-O10-H20 8°; hydrogen bond O10-H···O4 1.79 Å | 0.16 |
| 3 | C1-O2-C3-O4 -4°; O2-C3-C5-C6 163°; C3-C5-C6-Si7 -72°; C3-C5-C8-O9 -17°; C5-C8-O10-H20 178° | 0.76 |
| 4 | C1-O2-C3-O4 -2°; O2-C3-C5-C6 -177°; C3-C5-C6-Si7 -176°; C3-C5-C8-O9 -51°; C5-C8-O10-H20 177° | 0.79 |
| 5 | C1-O2-C3-O4 -1°; O2-C3-C5-C6 -172°; C3-C5-C6-Si7 -176°; C3-C5-C8-O9 126°; C5-C8-O10-H20 -179° | 0.86 |

**CC(=O)Oc1cc(C(C)=O)c([N+](=O)[O-])o1**

| conformer | shape | relative energy (kcal/mol) |
| --- | --- | --- |
| 1 | C1-C2-O4-C5 -179°; C2-O4-C5-C6 1°; C6-C7-C8-C9 -154°; C7-C11-N12-O13 9° | 0.00 |
| 2 | C1-C2-O4-C5 -178°; C2-O4-C5-C6 -105°; C6-C7-C8-C9 154°; C7-C11-N12-O13 -8° | 0.24 |
| 3 | C1-C2-O4-C5 -178°; C2-O4-C5-C6 6°; C6-C7-C8-C9 -126°; C7-C11-N12-O13 4° | 0.28 |
| 4 | C1-C2-O4-C5 177°; C2-O4-C5-C6 106°; C6-C7-C8-C9 160°; C7-C11-N12-O13 170° | 0.36 |

**CC(=O)ONC(=O)NC(=O)O**

| conformer | shape | relative energy (kcal/mol) |
| --- | --- | --- |
| 1 | C1-C2-O4-N5 174°; C2-O4-N5-C6 -69°; O4-N5-C6-O7 -19°; N5-C6-N8-C9 -18°; C6-N8-C9-O10 6°; hydrogen bond N5-H···O10 1.95 Å | 0.00 |
| 2 | C1-C2-O4-N5 180°; C2-O4-N5-C6 114°; O4-N5-C6-O7 -163°; N5-C6-N8-C9 175°; C6-N8-C9-O10 180°; hydrogen bond O11-H···O7 1.71 Å | 0.29 |
| 3 | C1-C2-O4-N5 -173°; C2-O4-N5-C6 77°; O4-N5-C6-O7 9°; N5-C6-N8-C9 -179°; C6-N8-C9-O10 179°; hydrogen bond O11-H···O7 1.72 Å | 1.84 |
| 4 | C1-C2-O4-N5 -1°; C2-O4-N5-C6 94°; O4-N5-C6-O7 -27°; N5-C6-N8-C9 -16°; C6-N8-C9-O10 4°; hydrogen bond N5-H···O10 1.95 Å | 4.07 |
| 5 | C1-C2-O4-N5 -176°; C2-O4-N5-C6 88°; O4-N5-C6-O7 -16°; N5-C6-N8-C9 177°; C6-N8-C9-O10 -178°; hydrogen bond O11-H···O7 1.72 Å | 4.35 |